Enthalpies of isomers (calculated, isolated molecules, 298.15 K)

C12H20N2O4 (±1.2 kJ/mol):

| isomer | enthalpy above the lowest of these (kJ/mol) |
| --- | --- |
| CN(C)[C@]12C[C@H](C(N)=O)C[C@@H]1[C@H](C(=O)O)CCO2 | 51.6 |
| CN(C)[C@]12C[C@@H](C(N)=O)C[C@H]1[C@@H](C(=O)O)CCO2 | 0.0 |
| CN(C)[C@]12C[C@@H](C(N)=O)C[C@H]1[C@H](C(=O)O)CCO2 | 11.5 |
| CN(C)[C@]12C[C@H](C(N)=O)C[C@H]1[C@@H](C(=O)O)CCO2 | 0.6 |

C5H9NO4 (±1.9 kJ/mol):

| isomer | enthalpy above the lowest of these (kJ/mol) |
| --- | --- |
| CC(=O)[C@H](N)C(=O)OCO | 135.7 |
| COCOC(=O)[C@H](N)C=O | 218.2 |
| CC[C@H](NC(=O)O)C(=O)O | 0.0 |
| O=C(O)[C@H](NCO)[C@H]1CO1 | 246.3 |
| CC(=O)COC(=O)[C@H](N)O | 145.4 |

C10H11NO4 (±1 kJ/mol):

| isomer | enthalpy above the lowest of these (kJ/mol) |
| --- | --- |
| COc1ccc(CC(=O)O/N=C\O)cc1 | 0.0 |
| COc1ccc(CC(=O)O/N=C/O)cc1 | 12.3 |

C11H11F3O2 (±1.1 kJ/mol):

| isomer | enthalpy above the lowest of these (kJ/mol) |
| --- | --- |
| C=C[C@H](OC/C=C/c1ccco1)C(F)(F)F | 0.0 |
| C=C[C@H](OC/C=C\c1ccco1)C(F)(F)F | 8.3 |

C13H17NO2 (±3 kJ/mol):

| isomer | enthalpy above the lowest of these (kJ/mol) |
| --- | --- |
| O=C(COc1ccccc1)NCC1CCC1 | 63.5 |
| CC(=O)CCC(=N)OCc1ccc(C)cc1 | 0.0 |
| O=NO[C@H]1CCC[C@@H](Cc2ccccc2)C1 | 201.3 |
| C=C[C@H](COC)N/C=C\Oc1ccccc1 | 221.0 |

C16H12N4O3 (±1.4 kJ/mol):

| isomer | enthalpy above the lowest of these (kJ/mol) |
| --- | --- |
| N#Cc1ccc(/C=C/OC(=O)Nc2ccccc2/C=N\O)cn1 | 34.8 |
| N#Cc1ccc(/C=C\OC(=O)Nc2ccccc2/C=N/O)cn1 | 0.0 |
| N#Cc1ccc(/C=C/OC(=O)Nc2ccccc2/C=N/O)cn1 | 15.3 |
| N#Cc1ccc(/C=C\OC(=O)Nc2ccccc2/C=N\O)cn1 | 29.9 |